Computed vibrations of O=C(Nc1ccccc1)[C@@H]1CC[C@H]2Oc3cnncc3[C@@H]2C1, C17H17N3O2 (isolated molecules, harmonic):

Harmonic vibrations (cm^-1): 10, 28, 41, 61, 90, 116, 128, 178, 189, 208, 240, 276, 283, 334, 346, 353, 391, 413, 430, 456, 475, 509, 519, 550, 581, 595, 601, 625, 658, 676, 703, 752, 768, 772, 787, 808, 831, 847, 859, 874, 898, 915, 917, 923, 949, 957, 986, 992, 1008, 1010, 1017, 1038, 1050, 1057, 1070, 1103, 1110, 1116, 1146, 1150, 1174, 1186, 1187, 1200, 1216, 1239, 1264, 1271, 1273, 1280, 1298, 1308, 1326, 1338, 1353, 1356, 1362, 1367, 1385, 1400, 1411, 1431, 1474, 1496, 1503, 1507, 1512, 1534, 1568, 1601, 1636, 1646, 1653, 1751, 2976, 2998, 3015, 3046, 3047, 3048, 3094, 3100, 3108, 3163, 3188, 3189, 3198, 3208, 3212, 3257, 3636
Zero-point energy: 199.8 kcal/mol
Entropy at 298.15 K (vibrations below 60 cm^-1 counted as 60): 559.5 J/(mol K)
Rotational constants (GHz): 0.874, 0.103, 0.098